**Heats of reaction, computed (gas phase, 298.15 K, ±0.6 kcal/mol)**

reaction	type	heat of reaction (kcal/mol)	ΔG (kcal/mol)
CC(C)(C)CC=NCN + hydrogen, [H][H] → CC(C)(C)CCNCN	hydrogenation of the C=N bond	-18.8	-10.1
CC(C)(C)CC=NCO + methane, C → ethane, CC + CC(C)CC=NCO	exchange of groups with methane	4.7	3.2
CC(C)(C)CC=NCS + chlorine, ClCl → CC(C)(C)CC=NC(S)Cl + hydrogen chloride, Cl	chlorination of a saturated carbon	-29.8	-28.9
CC(C)CC=NCBr + ammonia, N → CC(C)CC=NCN + hydrogen bromide, Br	exchange of bromine for amino	1.6	2.0